## Bond dissociation enthalpy by substituent (computed, isolated molecules, 298.15 K, machine-learned potential, ±3 kJ/mol)

substituent: molecule | product | bond dissociation enthalpy (kJ/mol)
carbamoyl: CC(C)C(NC(=O)c1ccccc1)C(N)=O | CC(C)[CH]C(N)=O + [NH]C(=O)c1ccccc1 | 384
H: CC(C)CNC(=O)c1ccccc1 | [CH2]C(C)C + [NH]C(=O)c1ccccc1 | 399
ethynyl: C#CC(NC(=O)c1ccccc1)C(C)C | C#C[CH]C(C)C + [NH]C(=O)c1ccccc1 | 348
trifluoromethyl: CC(C)C(NC(=O)c1ccccc1)C(F)(F)F | CC(C)[CH]C(F)(F)F + [NH]C(=O)c1ccccc1 | 395
aminomethyl: CC(C)C(CN)NC(=O)c1ccccc1 | CC(C)[CH]CN + [NH]C(=O)c1ccccc1 | 407
methyl: CC(C)C(C)NC(=O)c1ccccc1 | C[CH]C(C)C + [NH]C(=O)c1ccccc1 | 396
cyclopropyl: CC(C)C(NC(=O)c1ccccc1)C1CC1 | CC(C)[CH]C1CC1 + [NH]C(=O)c1ccccc1 | 390
methylsulfonyl: CC(C)C(NC(=O)c1ccccc1)S(C)(=O)=O | CC(C)[CH]S(C)(=O)=O + [NH]C(=O)c1ccccc1 | 406
ethyl: CCC(NC(=O)c1ccccc1)C(C)C | CC[CH]C(C)C + [NH]C(=O)c1ccccc1 | 397
vinyl: C=CC(NC(=O)c1ccccc1)C(C)C | C=C[CH]C(C)C + [NH]C(=O)c1ccccc1 | 339
acetoxy: CC(=O)OC(NC(=O)c1ccccc1)C(C)C | CC(=O)O[CH]C(C)C + [NH]C(=O)c1ccccc1 | 405
hydroxy: CC(C)C(O)NC(=O)c1ccccc1 | CC(C)[CH]O + [NH]C(=O)c1ccccc1 | 409
acetamido: CC(=O)NC(NC(=O)c1ccccc1)C(C)C | CC(=O)N[CH]C(C)C + [NH]C(=O)c1ccccc1 | 388
amino: CC(C)C(N)NC(=O)c1ccccc1 | CC(C)[CH]N + [NH]C(=O)c1ccccc1 | 385
isopropyl: CC(C)C(NC(=O)c1ccccc1)C(C)C | CC(C)[CH]C(C)C + [NH]C(=O)c1ccccc1 | 398
hydroxymethyl: CC(C)C(CO)NC(=O)c1ccccc1 | CC(C)[CH]CO + [NH]C(=O)c1ccccc1 | 407
formyl: CC(C)C(C=O)NC(=O)c1ccccc1 | CC(C)[CH]C=O + [NH]C(=O)c1ccccc1 | 364
nitro: CC(C)C(NC(=O)c1ccccc1)[N+](=O)[O-] | CC(C)[CH][N+](=O)[O-] + [NH]C(=O)c1ccccc1 | 392
cyano: CC(C)C(C#N)NC(=O)c1ccccc1 | CC(C)[CH]C#N + [NH]C(=O)c1ccccc1 | 358
acetyl: CC(=O)C(NC(=O)c1ccccc1)C(C)C | CC(=O)[CH]C(C)C + [NH]C(=O)c1ccccc1 | 372